**Isomers (computed, gas phase, 298.15 K, ±1.1 kJ/mol)**

**C11H18ClN4O2PS2**

{"isomer": "CN1C[C@@H](SP(C)C)C[C@]1(CO)NC(=O)c1nsc(Cl)n1", "relative_enthalpy_kj_per_mol": 0}
{"isomer": "CN1C[C@@H](SP(C)C)C[C@@]1(CO)NC(=O)c1nsc(Cl)n1", "relative_enthalpy_kj_per_mol": 1}

**C14H25NS2**

{"isomer": "C1CSC[C@@H](CN[C@@H]2CSC[C@@H]3CCC[C@@H]32)C1", "relative_enthalpy_kj_per_mol": 30}
{"isomer": "C1CSC[C@@H](CN[C@@H]2CSC[C@H]3CCC[C@@H]32)C1", "relative_enthalpy_kj_per_mol": 2}
{"isomer": "C1CSC[C@@H](CN[C@H]2CSC[C@@H]3CCC[C@@H]32)C1", "relative_enthalpy_kj_per_mol": 15}
{"isomer": "C1CSC[C@@H](CN[C@@H]2CSC[C@@H]3CCC[C@H]32)C1", "relative_enthalpy_kj_per_mol": 0}

**C10H15NSi**

{"isomer": "Nc1ccc([C@@H]2CC[C@@H]2[SiH3])cc1", "relative_enthalpy_kj_per_mol": 2}
{"isomer": "Nc1ccc([C@@H]2CC[C@H]2[SiH3])cc1", "relative_enthalpy_kj_per_mol": 0}

**C9H9NO2**

{"isomer": "C#CC/C(Cc1ccco1)=N/O", "relative_enthalpy_kj_per_mol": 0}
{"isomer": "C#CC/C(Cc1ccco1)=N\\O", "relative_enthalpy_kj_per_mol": 0}

**C14H16O2**

{"isomer": "Cc1ccc([C@@H]2CC[C@@H]([C@H]3CO3)C2=O)cc1", "relative_enthalpy_kj_per_mol": 4}
{"isomer": "Cc1ccc([C@@H]2CC[C@H]([C@@H]3CO3)C2=O)cc1", "relative_enthalpy_kj_per_mol": 4}
{"isomer": "Cc1ccc([C@@H]2CC[C@H]([C@H]3CO3)C2=O)cc1", "relative_enthalpy_kj_per_mol": 0}
{"isomer": "Cc1ccc([C@@H]2CC[C@@H]([C@@H]3CO3)C2=O)cc1", "relative_enthalpy_kj_per_mol": 5}

**C9H9N9O2**

{"isomer": "N#Cc1n[nH]c(C[C@@H](/C=N\\OC=O)Cc2nn[nH]n2)n1", "relative_enthalpy_kj_per_mol": 9}
{"isomer": "N#Cc1n[nH]c(C[C@@H](/C=N/OC=O)Cc2nn[nH]n2)n1", "relative_enthalpy_kj_per_mol": 0}